**Proton affinities (computed, isolated molecules, 298.15 K, from a machine-learned potential, ±0.5 kcal/mol)**

CN(C)c1c[nH]c(C(N)=O)n1

ion formed	atom	proton affinity (kcal/mol)
C[NH+](C)c1c[nH]c(C(N)=O)n1	N	222.5
CN(C)c1c[nH]c(C(N)=O)[nH+]1	N	222.3
CN(C)c1c[nH]c(C(N)=[OH+])n1	O	213.7

CN(C)c1c[nH]c(C=O)n1

ion formed	atom	proton affinity (kcal/mol)
CN(C)c1c[nH]c(C=O)[nH+]1	N	222.6
C[NH+](C)c1c[nH]c(C=O)n1	N	220.3
CN(C)c1c[nH]c(C=[OH+])n1	O	213.9

CN(C)c1c[nH]c(CN)n1

ion formed	atom	proton affinity (kcal/mol)
CN(C)c1c[nH]c(CN)[nH+]1	N	236.9
C[NH+](C)c1c[nH]c(CN)n1	N	231.5
CN(C)c1c[nH]c(C[NH3+])n1	N	224.4

CN(C)c1c[nH]c(Cc2ccccc2)n1

ion formed	atom	proton affinity (kcal/mol)
CN(C)c1c[nH]c(Cc2ccccc2)[nH+]1	N	237.9
C[NH+](C)c1c[nH]c(Cc2ccccc2)n1	N	231.4

CN(C)c1c[nH]c(Cl)n1

ion formed	atom	proton affinity (kcal/mol)
CN(C)c1c[nH]c(Cl)[nH+]1	N	224.8
C[NH+](C)c1c[nH]c(Cl)n1	N	223.5

CN(C)c1c[nH]c(F)n1

ion formed	atom	proton affinity (kcal/mol)
C[NH+](C)c1c[nH]c(F)n1	N	222.8
CN(C)c1c[nH]c(F)[nH+]1	N	220.4

CN(C)c1c[nH]c(N(C)C)n1

ion formed	atom	proton affinity (kcal/mol)
CN(C)c1c[nH]c(N(C)C)[nH+]1	N	239.3
CN(C)c1nc([NH+](C)C)c[nH]1	N	233.2
CN(C)c1c[nH]c([NH+](C)C)n1	N	219.2

CN(C)c1c[nH]c(N)n1

ion formed	atom	proton affinity (kcal/mol)
CN(C)c1c[nH]c(N)[nH+]1	N	234.1
C[NH+](C)c1c[nH]c(N)n1	N	230.7
CN(C)c1c[nH]c([NH3+])n1	N	204.8